Bonds broken and formed, calculated (gas phase, 298.15 K, bond dissociation enthalpies in kJ/mol, ±1.8 kJ/mol):

ClCCC1CC1 + hydrogen chloride, Cl -> chloromethylcyclopropane, ClCC1CC1 + chloromethane, CCl: ΔH 32.2 kJ/mol
  broken: C-C in ClCCC1CC1 360.0, Cl-H in hydrogen chloride, Cl 431.1
  formed: C-Cl in chloromethylcyclopropane, ClCC1CC1 344.1, C-H in chloromethane, CCl 414.8